**Conformers (calculated, gas phase, atoms numbered as in the SMILES, hydrogens last, ±0.004 eV)**

O=Cc1cc(/C=N/O)cc2c1CNCC2

conformer: shape, relative energy (eV)
1: O1-C2-C3-C4 173°; C4-C5-C6-N7 1°; C6-N7-O8-H19 -180°, 0.000
2: O1-C2-C3-C4 173°; C4-C5-C6-N7 -179°; C6-N7-O8-H19 -180°, 0.007
3: O1-C2-C3-C4 -173°; C4-C5-C6-N7 0°; C6-N7-O8-H19 -180°, 0.022
4: O1-C2-C3-C4 -175°; C4-C5-C6-N7 -180°; C6-N7-O8-H19 -180°, 0.027
5: O1-C2-C3-C4 -2°; C4-C5-C6-N7 180°; C6-N7-O8-H19 180°, 0.066

N#Cc1nnnn1[C@@H](O)c1cncc(C(=O)O)c1C(N)=O

1: N6-N7-C8-O9 -175°; N7-C8-O9-H23 74°; N7-C8-C10-C11 130°; C13-C14-C15-O16 -139°; C14-C15-O17-H26 -176°; hydrogen bond O9-H···O21 1.81 Å; hydrogen bond N20-H···O16 2.03 Å, 0.000
2: N6-N7-C8-O9 -171°; N7-C8-O9-H23 73°; N7-C8-C10-C11 125°; C13-C14-C15-O16 -29°; C14-C15-O17-H26 -179°; hydrogen bond O9-H···O21 1.86 Å, 0.041
3: N6-N7-C8-O9 51°; N7-C8-O9-H23 -56°; N7-C8-C10-C11 -85°; C13-C14-C15-O16 -141°; C14-C15-O17-H26 -176°; hydrogen bond N20-H···O16 1.91 Å, 0.100
4: N6-N7-C8-O9 159°; N7-C8-O9-H23 -172°; N7-C8-C10-C11 -25°; C13-C14-C15-O16 138°; C14-C15-O17-H26 176°; hydrogen bond O9-H···O21 1.87 Å; hydrogen bond N20-H···O16 1.93 Å, 0.131
5: N6-N7-C8-O9 108°; N7-C8-O9-H23 174°; N7-C8-C10-C11 58°; C13-C14-C15-O16 160°; C14-C15-O17-H26 178°; hydrogen bond O9-H···O21 1.90 Å; hydrogen bond N20-H···N1 2.29 Å, 0.134

O=CC[C@@H](Br)C1CC1

1: O1-C2-C3-C4 -14°; C2-C3-C4-Br5 160°; C3-C4-C6-C7 160°, 0.000
2: O1-C2-C3-C4 16°; C2-C3-C4-Br5 73°; C3-C4-C6-C7 157°, 0.005
3: O1-C2-C3-C4 -147°; C2-C3-C4-Br5 60°; C3-C4-C6-C7 159°, 0.024
4: O1-C2-C3-C4 -6°; C2-C3-C4-Br5 167°; C3-C4-C6-C7 -153°, 0.033
5: O1-C2-C3-C4 126°; C2-C3-C4-Br5 173°; C3-C4-C6-C7 90°, 0.034

CC(C)CNC(=O)NCC#N

1: C1-C2-C4-N5 61°; C2-C4-N5-C6 -104°; C4-N5-C6-O7 2°; N5-C6-N8-C9 -165°; C6-N8-C9-C10 82°, 0.000
2: C1-C2-C4-N5 -62°; C2-C4-N5-C6 105°; C4-N5-C6-O7 -2°; N5-C6-N8-C9 167°; C6-N8-C9-C10 -80°, 0.007
3: C1-C2-C4-N5 -62°; C2-C4-N5-C6 97°; C4-N5-C6-O7 5°; N5-C6-N8-C9 -167°; C6-N8-C9-C10 80°, 0.007
4: C1-C2-C4-N5 -62°; C2-C4-N5-C6 107°; C4-N5-C6-O7 -4°; N5-C6-N8-C9 170°; C6-N8-C9-C10 176°, 0.033
5: C1-C2-C4-N5 -63°; C2-C4-N5-C6 142°; C4-N5-C6-O7 -8°; N5-C6-N8-C9 170°; C6-N8-C9-C10 170°, 0.039

C=C(C)CC(=S)OCc1ccccc1

1: C1-C2-C4-C5 109°; C2-C4-C5-S6 108°; C4-C5-O7-C8 176°; C5-O7-C8-C9 -174°; O7-C8-C9-C10 48°, 0.000
2: C1-C2-C4-C5 -110°; C2-C4-C5-S6 95°; C4-C5-O7-C8 177°; C5-O7-C8-C9 -177°; O7-C8-C9-C10 85°, 0.012
3: C1-C2-C4-C5 100°; C2-C4-C5-S6 95°; C4-C5-O7-C8 177°; C5-O7-C8-C9 -179°; O7-C8-C9-C10 118°, 0.013
4: C1-C2-C4-C5 -94°; C2-C4-C5-S6 110°; C4-C5-O7-C8 176°; C5-O7-C8-C9 -173°; O7-C8-C9-C10 -106°, 0.014
5: C1-C2-C4-C5 119°; C2-C4-C5-S6 -86°; C4-C5-O7-C8 -178°; C5-O7-C8-C9 179°; O7-C8-C9-C10 70°, 0.016

Cc1ccc(C[C@@H](O)C(=O)O)cc1

1: C4-C5-C6-C7 -83°; C5-C6-C7-O8 -53°; C6-C7-O8-H22 31°; C6-C7-C9-O10 47°; C7-C9-O11-H23 1°; hydrogen bond O11-H···O8 1.94 Å, 0.000
2: C4-C5-C6-C7 79°; C5-C6-C7-O8 59°; C6-C7-O8-H22 -43°; C6-C7-C9-O10 64°; C7-C9-O11-H23 -2°; hydrogen bond O11-H···O8 1.90 Å, 0.025
3: C4-C5-C6-C7 95°; C5-C6-C7-O8 64°; C6-C7-O8-H22 117°; C6-C7-C9-O10 -115°; C7-C9-O11-H23 -179°; hydrogen bond O8-H···O10 2.06 Å, 0.026
4: C4-C5-C6-C7 84°; C5-C6-C7-O8 -64°; C6-C7-O8-H22 73°; C6-C7-C9-O10 65°; C7-C9-O11-H23 176°, 0.048
5: C4-C5-C6-C7 -74°; C5-C6-C7-O8 175°; C6-C7-O8-H22 93°; C6-C7-C9-O10 -92°; C7-C9-O11-H23 -176°; hydrogen bond O8-H···O10 2.17 Å, 0.049